Geometry (calculated, isolated molecules, Å, at the energy minimum):

16
C4H9ClNP
H 1.180 0.695 2.383
H -0.659 -2.231 0.022
H -0.332 0.974 1.502
H -0.120 -0.493 2.476
C 1.584 0.762 -0.646
H 0.053 -1.637 -1.486
P 1.161 -0.673 0.412
C -1.446 -0.389 -0.703
N -1.513 0.437 -1.649
H 2.354 1.341 -0.136
H 1.994 0.412 -1.593
C 0.382 0.214 1.817
Cl -2.696 -0.487 0.555
C -0.320 -1.342 -0.506
H 0.725 1.400 -0.850
H -2.346 1.017 -1.599

Structure: CP(C)CC(=N)Cl

22
C11H9NO
C -0.250 -0.422 -2.626
H -0.664 -0.770 -3.554
H 1.775 0.623 -4.209
C -0.374 0.112 3.228
C 0.859 0.278 -2.284
C -1.863 -1.001 1.156
C -1.555 -0.571 3.507
H 0.980 0.766 1.684
C 1.895 0.811 -3.149
H 0.206 0.541 4.033
C 0.065 0.241 1.919
H -3.212 -1.659 2.683
C -2.296 -1.127 2.470
C 2.950 1.497 -2.701
H 3.696 1.872 -3.384
C -0.202 -0.171 -0.492
H -2.436 -1.431 0.347
C -0.681 -0.316 0.877
H 3.075 1.688 -1.645
N 0.870 0.429 -0.900
O -0.944 -0.720 -1.488
H -1.894 -0.671 4.528

Structure: C=Cc1coc(-c2ccccc2)n1

9
C3H3BrO2
C -0.264 0.352 -0.415
H -0.402 1.062 -1.220
Br -0.070 -2.426 0.401
O -1.170 0.441 0.664
O 0.517 -1.223 -2.006
H 0.733 0.124 1.537
C 0.116 -1.005 -0.914
C 0.182 0.809 0.907
H 0.358 1.867 1.046

Structure: O=C(Br)[C@@H]1CO1

26
C8H14O4
H 4.802 -0.345 2.201
O -0.372 -1.394 2.197
H -1.310 -2.047 0.508
H 1.615 0.878 2.650
H 1.079 -0.590 -0.312
O 3.143 -1.218 0.910
H 0.192 1.938 -1.546
H -1.471 2.287 -1.062
C -1.184 0.243 -1.720
C -2.586 0.001 -2.264
O 3.986 -0.060 2.632
O -1.345 -1.711 -0.394
H 1.586 -0.660 3.503
H -0.468 -0.304 -2.341
C 0.315 -0.104 0.300
C -0.853 1.731 -1.770
H -1.057 2.126 -2.764
H -2.845 -1.054 -2.227
C 0.448 -0.652 1.698
H 0.567 0.958 0.335
C -1.064 -0.325 -0.310
C 2.973 -0.562 1.902
H -3.320 0.554 -1.673
C 1.644 -0.205 2.516
H -1.813 0.168 0.325
H -2.660 0.345 -3.295

Structure: CC(C)[C@@H](O)CC(=O)CC(=O)O

9
C4H2N2O
N -0.224 -0.943 -1.361
H -0.207 -2.646 -0.081
C 0.074 0.455 0.346
H -0.105 1.186 -1.714
O 0.036 -0.816 0.849
C -0.084 0.384 -0.999
N 0.399 2.432 1.959
C 0.254 1.532 1.245
C -0.145 -1.585 -0.244

Structure: N#Cc1cnco1

25
C10H11NO3
C 0.049 -3.173 -2.935
C -1.522 -1.358 -0.221
C 0.763 -1.310 -0.987
C 0.420 1.089 1.956
C 1.495 3.121 0.775
H 0.866 -3.669 -2.408
C 0.320 2.479 1.409
O 2.576 2.583 0.702
O -1.818 2.623 1.972
H -2.523 -1.752 -0.324
C 1.060 -0.382 0.011
H -0.257 0.991 2.803
H 0.450 -2.355 -3.536
H 1.546 -1.635 -1.654
H 1.312 4.129 0.375
H 1.443 0.944 2.299
C 0.086 0.064 0.896
N -0.719 3.233 1.390
H -0.451 -3.886 -3.582
H 2.069 0.000 0.096
O -0.935 -2.708 -2.032
C -1.212 -0.435 0.763
H -1.985 -0.093 1.438
H -2.497 3.299 1.896
C -0.534 -1.799 -1.102

Structure: COc1ccc(C/C(C=O)=N\O)cc1